# Computed acidities (gas phase, 298.15 K, from a machine-learned potential, ±2 kJ/mol)

## CC(C)(C)C1COC(C(=O)OO)C1

ion formed: atom | deprotonation enthalpy (kJ/mol)
CC(C)(C)C1COC(C(=O)O[O-])C1: O | 1462.4
CC(C)(C)C1CO[C-](C(=O)OO)C1: C | 1516.5

## O=C(CC1CC1)OCO

O=C([CH-]C1CC1)OCO: C | 1510.2